Geometry and vibrations of N#CN1CC[C@H](N)CC1=O, C6H9N3O, calculated (gas phase, Å, at the energy minimum)

Frequencies (harmonic, cm-1): 69, 89, 156, 171, 246, 283, 348, 359, 416, 475, 508, 515, 588, 607, 687, 727, 841, 869, 928, 942, 984, 1027, 1072, 1111, 1143, 1175, 1193, 1235, 1267, 1292, 1331, 1368, 1389, 1398, 1426, 1451, 1467, 1491, 1519, 1663, 1782, 2297, 2998, 3050, 3058, 3071, 3098, 3115, 3124, 3503, 3589
Zero-point energy: 410 kJ/mol
Entropy at 298.15 K (vibrations below 60 cm^-1 counted as 60): 394.3 J/(mol K)
Rotational constants (GHz): 2.312, 1.104, 0.874

19
N#CN1CC[C@H](N)CC1=O
H 1.5915 -0.5202 1.8065
H -1.8199 0.9799 -1.3055
O -0.2650 2.7419 -0.3529
C 1.8345 1.8849 0.9883
C -1.3590 0.6183 -0.3876
N 0.8328 1.0416 0.6681
H -0.5990 -0.6942 -2.5116
N 2.7338 2.5405 1.3124
H -1.8559 -1.4517 -0.5326
H 1.8246 -0.6968 0.0607
H 0.1367 -1.9702 -1.8223
N -0.1073 -0.9982 -1.6818
C 1.1203 -0.3948 0.8341
C -0.9481 -0.8398 -0.4984
C -0.2321 1.5707 -0.0684
H -2.0980 0.7339 0.4080
H 0.1278 -2.2702 0.7162
H -0.7685 -1.0602 1.6257
C -0.1491 -1.2153 0.7411